Calculated reaction enthalpies from bond strengths (isolated molecules, 298.15 K, bond dissociation enthalpies in kJ/mol, ±2 kJ/mol):

CC(=O)CC=CC(=O)CC(C)=O + Br → CC(=O)CC=CC(=O)CBr + CC=O; broken C-C in CC(=O)CC=CC(=O)CC(C)=O 326, Br-H in Br 365; formed C-Br in CC(=O)CC=CC(=O)CBr 263, C-H in CC=O 373; ΔH 691 - 636 = 55 kJ/mol

C[Si](C)(C)OC(=O)CC(=O)O + ClCl → Cl + C[Si](C)(CCl)OC(=O)CC(=O)O; broken H-C in C[Si](C)(C)OC(=O)CC(=O)O 424, Cl-Cl in ClCl 242; formed H-Cl in Cl 431, C-Cl in C[Si](C)(CCl)OC(=O)CC(=O)O 340; ΔH 666 - 771 = -105 kJ/mol

NCNC(=O)C(N)CO + ClCl → OCCl + NCNC(=O)C(N)Cl; broken C-C in NCNC(=O)C(N)CO 324, Cl-Cl in ClCl 242; formed C-Cl in OCCl 348, C-Cl in NCNC(=O)C(N)Cl 306; ΔH 566 - 654 = -88 kJ/mol